Bond strengths, calculated (isolated molecules, 298.15 K, machine-learned potential, ±0.02 eV):

COCC#CCO

bond	radicals formed	bond dissociation enthalpy (eV)
C-C	[CH2]OC + [C]#CCO	5.179
C-C	[C]#CCOC + [CH2]O	5.172
O-H	COCC#CC[O] + hydrogen atom ([H])	4.610
C-H	[CH2]OCC#CCO + hydrogen atom ([H])	4.203
C-O	methyl radical ([CH3]) + [O]CC#CCO	3.678
C-H	CO[CH]C#CCO + hydrogen atom ([H])	3.623
C-H	COCC#C[CH]O + hydrogen atom ([H])	3.604
C-O	[CH2]C#CCOC + hydroxyl radical ([OH])	3.505
C-O	methoxy radical (C[O]) + [CH2]C#CCO	3.132

Cc1cc(S)c(Br)s1

bond	radicals formed	bond dissociation enthalpy (eV)
C-H	Cc1[c]c(S)c(Br)s1 + hydrogen atom ([H])	5.018
C-C	methyl radical ([CH3]) + Sc1c[c]sc1Br	4.716
C-S	Cc1c[c]c(Br)s1 + sulfanyl radical ([SH])	3.994
C-H	[CH2]c1cc(S)c(Br)s1 + hydrogen atom ([H])	3.761
C-Br	Cc1cc(S)[c]s1 + bromine atom ([Br])	3.717
S-H	Cc1cc([S])c(Br)s1 + hydrogen atom ([H])	3.405

OC1CCN(C2CC2)C1

bond	radicals formed	bond dissociation enthalpy (eV)
C-H	OC1CCN(C2[CH]C2)C1 + hydrogen atom ([H])	4.747
O-H	[O]C1CCN(C2CC2)C1 + hydrogen atom ([H])	4.614
C-H	OC1CCN([C]2CC2)C1 + hydrogen atom ([H])	4.338
C-H	OC1[CH]CN(C2CC2)C1 + hydrogen atom ([H])	4.269
C-H	O[C]1CCN(C2CC2)C1 + hydrogen atom ([H])	4.173
C-O	hydroxyl radical ([OH]) + [CH]1CCN(C2CC2)C1	4.118
C-H	OC1C[CH]N(C2CC2)C1 + hydrogen atom ([H])	3.974
C-H	OC1[CH]N(C2CC2)CC1 + hydrogen atom ([H])	3.925
C-N	OC1CC[N]C1 + [CH]1CC1	3.892